## Conformers (calculated, gas phase, atoms numbered as in the SMILES, hydrogens last, from a machine-learned potential, ±0.004 eV)

### CC(=O)N[C@@H]1[C@@H]2[C@H](S[C@@H]1/C=N/O)[C@H]2C(=O)O

conformer,shape,ΔE (eV)
1,C1-C2-N4-C5 -176°; C2-N4-C5-C6 -144°; S8-C9-C10-N11 113°; C10-N11-O12-H26 -178°; C7-C13-C14-O15 34°,0.000
2,C1-C2-N4-C5 -175°; C2-N4-C5-C6 -145°; S8-C9-C10-N11 113°; C10-N11-O12-H26 -179°; C7-C13-C14-O15 34°,0.002
3,C1-C2-N4-C5 -177°; C2-N4-C5-C6 -74°; S8-C9-C10-N11 132°; C10-N11-O12-H26 177°; C7-C13-C14-O15 33°,0.083
4,C1-C2-N4-C5 -171°; C2-N4-C5-C6 -165°; S8-C9-C10-N11 124°; C10-N11-O12-H26 178°; C7-C13-C14-O15 35°,0.098
5,C1-C2-N4-C5 12°; C2-N4-C5-C6 -149°; S8-C9-C10-N11 122°; C10-N11-O12-H26 179°; C7-C13-C14-O15 34°,0.108

### CC(=O)N[C@@H]1[C@H]2[C@@H](S[C@@H]1/C=N/O)[C@@H]2C(=O)O

conformer,shape,ΔE (eV)
1,C1-C2-N4-C5 -169°; C2-N4-C5-C6 -163°; S8-C9-C10-N11 -108°; C10-N11-O12-H26 -178°; C7-C13-C14-O15 -33°,0.000
2,C1-C2-N4-C5 -173°; C2-N4-C5-C6 -163°; S8-C9-C10-N11 118°; C10-N11-O12-H26 179°; C7-C13-C14-O15 -33°,0.003
3,C1-C2-N4-C5 174°; C2-N4-C5-C6 -89°; S8-C9-C10-N11 -118°; C10-N11-O12-H26 -178°; C7-C13-C14-O15 -33°; hydrogen bond N4-H···N11 2.13 Å,0.003
4,C1-C2-N4-C5 -179°; C2-N4-C5-C6 -169°; S8-C9-C10-N11 -24°; C10-N11-O12-H26 -176°; C7-C13-C14-O15 -35°,0.028
5,C1-C2-N4-C5 -172°; C2-N4-C5-C6 -162°; S8-C9-C10-N11 119°; C10-N11-O12-H26 178°; C7-C13-C14-O15 149°,0.047